Relaxed molecules: computed positions (nm); atoms in the order of the SMILES, hydrogens last

# C#C[C@H](O)/C=C\C(=O)[SiH3]

atom x y z
C1 -0.0208 -0.3703 0.1726
C2 -0.0356 -0.2551 0.1406
C3 -0.0492 -0.1156 0.0985
O4 -0.1792 -0.0704 0.1318
C5 -0.0230 -0.1025 -0.0501
C6 0.0026 0.0133 -0.1130
C7 0.0105 0.1446 -0.0459
O8 -0.0430 0.1658 0.0628
Si9 0.1069 0.2912 -0.1238
H10 -0.0090 -0.4716 0.2021
H11 0.0255 -0.0562 0.1522
H12 -0.1736 0.0258 0.1233
H13 -0.0256 -0.1940 -0.1082
H14 0.0229 0.0123 -0.2193
H15 0.2179 0.3229 -0.0325
H16 0.0137 0.4046 -0.1338
H17 0.1589 0.2553 -0.2571

Bonds of each atom but hydrogen, with their lengths:
C1: C2 0.1205, H10 0.1062
C2: C1 0.1205, C3 0.1463
C3: C2 0.1463, O4 0.1416, C5 0.1515, H11 0.1095
O4: C3 0.1416, H12 0.0967
C5: C3 0.1515, C6 0.1342, H13 0.1084
C6: C5 0.1342, C7 0.1477, H14 0.1082
C7: C6 0.1477, O8 0.1230, Si9 0.1920
O8: C7 0.1230
Si9: C7 0.1920, H15 0.1472, H16 0.1471, H17 0.1475

Angles: C1–C2–C3 178°, C2–C3–O4 109°, C2–C3–C5 110°, O4–C3–C5 111°, C3–C5–C6 125°, C5–C6–C7 124°, C6–C7–O8 122°, C6–C7–Si9 121°, O8–C7–Si9 116°

# CP(C)CN(C=O)CS(C)(=O)=O

atom x y z
C1 0.2578 0.1499 0.0896
P2 0.0837 0.1444 0.1475
C3 0.0397 0.3220 0.1346
C4 0.0036 0.0893 -0.0106
N5 0.0189 -0.0538 -0.0331
C6 0.1028 -0.1030 -0.1281
O7 0.1184 -0.2212 -0.1516
C8 -0.0524 -0.1457 0.0508
S9 -0.2206 -0.1756 -0.0044
C10 -0.2016 -0.2639 -0.1557
O11 -0.2801 -0.0481 -0.0338
O12 -0.2805 -0.2623 0.0926
H13 0.3207 0.1918 0.1680
H14 0.2691 0.2101 -0.0007
H15 0.2930 0.0486 0.0699
H16 0.0659 0.3637 0.0372
H17 -0.0671 0.3343 0.1512
H18 0.0923 0.3777 0.2120
H19 0.0475 0.1418 -0.0958
H20 -0.1027 0.1133 -0.0078
H21 0.1555 -0.0236 -0.1828
H22 -0.0011 -0.2417 0.0532
H23 -0.0634 -0.1060 0.1517
H24 -0.1471 -0.2026 -0.2268
H25 -0.1490 -0.3568 -0.1362
H26 -0.3029 -0.2829 -0.1907

Bonds of each atom but hydrogen, with their lengths:
C1: P2 0.1836, H13 0.1089, H14 0.1091, H15 0.1090
P2: C1 0.1836, C3 0.1834, C4 0.1856
C3: P2 0.1834, H16 0.1091, H17 0.1088, H18 0.1089
C4: P2 0.1856, N5 0.1457, H19 0.1093, H20 0.1090
N5: C4 0.1457, C6 0.1360, C8 0.1434
C6: N5 0.1360, O7 0.1215, H21 0.1099
O7: C6 0.1215
C8: N5 0.1434, S9 0.1795, H22 0.1089, H23 0.1090
S9: C8 0.1795, C10 0.1762, O11 0.1437, O12 0.1432
C10: S9 0.1762, H24 0.1086, H25 0.1085, H26 0.1088
O11: S9 0.1437
O12: S9 0.1432

Angles: C1–P2–C3 100°, C1–P2–C4 99°, C3–P2–C4 97°, P2–C4–N5 112°, C4–N5–C6 122°, C4–N5–C8 119°, C6–N5–C8 119°, N5–C6–O7 124°, N5–C8–S9 113°, C8–S9–C10 104°, C8–S9–O11 108°, C8–S9–O12 107°, C10–S9–O11 108°, C10–S9–O12 109°, O11–S9–O12 120°

# N#Cc1ccc([C@H](Br)Cc2ccc(F)cc2)cc1

atom x y z
N1 -0.5368 -0.0551 0.1373
C2 -0.4240 -0.0755 0.1211
C3 -0.2841 -0.1002 0.1012
C4 -0.2350 -0.1219 -0.0275
C5 -0.0993 -0.1449 -0.0460
C6 -0.0120 -0.1462 0.0624
C7 0.1353 -0.1602 0.0379
Br8 0.2106 -0.3034 0.1487
C9 0.2127 -0.0309 0.0644
C10 0.1663 0.0776 -0.0290
C11 0.2174 0.0853 -0.1585
C12 0.1713 0.1806 -0.2485
C13 0.0730 0.2683 -0.2067
F14 0.0276 0.3607 -0.2928
C15 0.0200 0.2644 -0.0789
C16 0.0675 0.1681 0.0094
C17 -0.0623 -0.1253 0.1909
C18 -0.1974 -0.1025 0.2108
H19 -0.3026 -0.1202 -0.1117
H20 -0.0609 -0.1605 -0.1460
H21 0.1528 -0.1935 -0.0641
H22 0.1977 -0.0014 0.1683
H23 0.3190 -0.0506 0.0507
H24 0.2948 0.0163 -0.1896
H25 0.2103 0.1878 -0.3489
H26 -0.0565 0.3351 -0.0504
H27 0.0264 0.1631 0.1094
H28 0.0047 -0.1284 0.2758
H29 -0.2364 -0.0865 0.3102

Bonds of each atom but hydrogen, with their lengths:
N1: C2 0.1158
C2: N1 0.1158, C3 0.1435
C3: C2 0.1435, C4 0.1394, C18 0.1398
C4: C3 0.1394, C5 0.1389, H19 0.1080
C5: C4 0.1389, C6 0.1392, H20 0.1082
C6: C5 0.1392, C7 0.1500, C17 0.1396
C7: C6 0.1500, Br8 0.1961, C9 0.1530, H21 0.1087
Br8: C7 0.1961
C9: C7 0.1530, C10 0.1505, H22 0.1090, H23 0.1090
C10: C9 0.1505, C11 0.1394, C16 0.1394
C11: C10 0.1394, C12 0.1390, H24 0.1083
C12: C11 0.1390, C13 0.1382, H25 0.1079
C13: C12 0.1382, F14 0.1342, C15 0.1384
F14: C13 0.1342
C15: C13 0.1384, C16 0.1390, H26 0.1080
C16: C10 0.1394, C15 0.1390, H27 0.1082
C17: C6 0.1396, C18 0.1384, H28 0.1082
C18: C3 0.1398, C17 0.1384, H29 0.1080

Angles: N1–C2–C3 180°, C2–C3–C4 120°, C2–C3–C18 120°, C4–C3–C18 120°, C3–C4–C5 120°, C4–C5–C6 121°, C5–C6–C7 119°, C5–C6–C17 119°, C7–C6–C17 121°, C6–C7–Br8 111°, C6–C7–C9 113°, Br8–C7–C9 109°, C7–C9–C10 110°, C9–C10–C11 120°, C9–C10–C16 121°, C11–C10–C16 119°, C10–C11–C12 121°, C11–C12–C13 118°, C12–C13–F14 119°, C12–C13–C15 122°, F14–C13–C15 119°, C13–C15–C16 118°, C10–C16–C15 121°, C6–C17–C18 121°, C3–C18–C17 120°

# C=C[C@H](S)OC/C=C\OC(C)=O

atom x y z
C1 0.1358 0.3582 0.0102
C2 0.1665 0.2359 0.0526
C3 0.0738 0.1183 0.0622
S4 -0.1034 0.1607 0.0605
O5 0.1130 0.0466 0.1767
C6 0.0587 -0.0854 0.1840
C7 0.1157 -0.1757 0.0791
C8 0.0519 -0.2106 -0.0324
O9 -0.0749 -0.1621 -0.0564
C10 -0.1345 -0.1971 -0.1742
C11 -0.2678 -0.1303 -0.1851
O12 -0.0839 -0.2700 -0.2548
H13 0.0354 0.3843 -0.0202
H14 0.2120 0.4345 0.0044
H15 0.2680 0.2122 0.0822
H16 0.0851 0.0555 -0.0268
H17 -0.0952 0.2546 0.1556
H18 -0.0500 -0.0806 0.1763
H19 0.0854 -0.1207 0.2832
H20 0.2160 -0.2138 0.0924
H21 0.0917 -0.2749 -0.1093
H22 -0.3160 -0.1607 -0.2774
H23 -0.2542 -0.0223 -0.1833
H24 -0.3294 -0.1569 -0.0995

Bonds of each atom but hydrogen, with their lengths:
C1: C2 0.1330, H13 0.1081, H14 0.1080
C2: C1 0.1330, C3 0.1501, H15 0.1084
C3: C2 0.1501, S4 0.1822, O5 0.1407, H16 0.1095
S4: C3 0.1822, H17 0.1339
O5: C3 0.1407, C6 0.1429
C6: O5 0.1429, C7 0.1497, H18 0.1091, H19 0.1086
C7: C6 0.1497, C8 0.1331, H20 0.1081
C8: C7 0.1331, O9 0.1379, H21 0.1079
O9: C8 0.1379, C10 0.1366
C10: O9 0.1366, C11 0.1495, O12 0.1199
C11: C10 0.1495, H22 0.1085, H23 0.1089, H24 0.1088
O12: C10 0.1199

Angles: C1–C2–C3 127°, C2–C3–S4 115°, C2–C3–O5 106°, S4–C3–O5 113°, C3–O5–C6 114°, O5–C6–C7 112°, C6–C7–C8 124°, C7–C8–O9 120°, C8–O9–C10 117°, O9–C10–C11 110°, O9–C10–O12 123°, C11–C10–O12 127°

# COCSC[N+](=O)[O-]

atom x y z
C1 -0.0517 0.1928 0.1460
O2 -0.0774 0.0559 0.1203
C3 0.0383 -0.0205 0.1083
S4 0.1300 0.0080 -0.0468
C5 0.0061 -0.0509 -0.1616
N6 0.0120 -0.1999 -0.1767
O7 0.0631 -0.2444 -0.2779
O8 -0.0336 -0.2663 -0.0847
H9 -0.1480 0.2411 0.1580
H10 0.0066 0.2042 0.2377
H11 0.0024 0.2389 0.0632
H12 0.1107 0.0016 0.1873
H13 0.0089 -0.1249 0.1120
H14 0.0258 -0.0092 -0.2596
H15 -0.0933 -0.0264 -0.1253

Bonds of each atom but hydrogen, with their lengths:
C1: O2 0.1416, H9 0.1084, H10 0.1093, H11 0.1091
O2: C1 0.1416, C3 0.1392
C3: O2 0.1392, S4 0.1824, H12 0.1094, H13 0.1085
S4: C3 0.1824, C5 0.1789
C5: S4 0.1789, N6 0.1499, H14 0.1083, H15 0.1086
N6: C5 0.1499, O7 0.1218, O8 0.1223
O7: N6 0.1218
O8: N6 0.1223

Angles: C1–O2–C3 113°, O2–C3–S4 114°, C3–S4–C5 98°, S4–C5–N6 111°, C5–N6–O7 118°, C5–N6–O8 117°, O7–N6–O8 126°

# OC[C@H](O)[C@H](O)COc1ccccc1

atom x y z
O1 0.4346 -0.1385 0.1526
C2 0.2959 -0.1351 0.1260
C3 0.2700 -0.1319 -0.0229
O4 0.3277 -0.0111 -0.0703
C5 0.1232 -0.1403 -0.0612
O6 0.1207 -0.1296 -0.2027
C7 0.0385 -0.0311 0.0006
O8 -0.0899 -0.0442 -0.0587
C9 -0.1849 0.0476 -0.0243
C10 -0.1640 0.1510 0.0664
C11 -0.2685 0.2392 0.0942
C12 -0.3919 0.2250 0.0327
C13 -0.4115 0.1209 -0.0578
C14 -0.3089 0.0325 -0.0864
H15 0.4737 -0.0672 0.1013
H16 0.2527 -0.2248 0.1700
H17 0.2501 -0.0475 0.1730
H18 0.3206 -0.2175 -0.0688
H19 0.3088 -0.0066 -0.1645
H20 0.0838 -0.2377 -0.0304
H21 0.0293 -0.1136 -0.2281
H22 0.0812 0.0669 -0.0219
H23 0.0314 -0.0440 0.1089
H24 -0.0688 0.1641 0.1154
H25 -0.2518 0.3195 0.1645
H26 -0.4721 0.2939 0.0549
H27 -0.5073 0.1086 -0.1064
H28 -0.3225 -0.0489 -0.1562

Bonds of each atom but hydrogen, with their lengths:
O1: C2 0.1413, H15 0.0961
C2: O1 0.1413, C3 0.1512, H16 0.1089, H17 0.1095
C3: C2 0.1512, O4 0.1420, C5 0.1519, H18 0.1095
O4: C3 0.1420, H19 0.0962
C5: C3 0.1519, O6 0.1419, C7 0.1514, H20 0.1095
O6: C5 0.1419, H21 0.0962
C7: C5 0.1514, O8 0.1420, H22 0.1092, H23 0.1093
O8: C7 0.1420, C9 0.1365
C9: O8 0.1365, C10 0.1391, C14 0.1395
C10: C9 0.1391, C11 0.1395, H24 0.1079
C11: C10 0.1395, C12 0.1386, H25 0.1080
C12: C11 0.1386, C13 0.1393, H26 0.1080
C13: C12 0.1393, C14 0.1384, H27 0.1081
C14: C9 0.1395, C13 0.1384, H28 0.1081

Angles: O1–C2–C3 111°, C2–C3–O4 106°, C2–C3–C5 114°, O4–C3–C5 111°, C3–C5–O6 105°, C3–C5–C7 113°, O6–C5–C7 110°, C5–C7–O8 106°, C7–O8–C9 118°, O8–C9–C10 124°, O8–C9–C14 116°, C10–C9–C14 120°, C9–C10–C11 119°, C10–C11–C12 121°, C11–C12–C13 119°, C12–C13–C14 120°, C9–C14–C13 120°